Computed geometry and vibrations (gas phase, Å, at the energy minimum)

CN(c1ccccc1)c1ccccc1[Si](C)(C)C, C16H21NSi

39
C16H21NSi
H -1.9157 -0.3383 -0.7658
H -0.1032 -3.0482 -0.4871
C -1.2024 -0.8932 1.1883
Si 1.1885 1.7988 -0.5487
H 1.9066 1.3241 1.7841
C 1.1889 -1.4494 -3.1815
H 2.0411 3.9087 -1.4904
H 0.5344 -3.4701 -2.8482
H -4.2855 -0.4362 -0.1598
H 0.9801 -2.3918 1.9493
H -0.9464 1.8975 0.7212
C -0.4698 2.4961 -0.0544
C -1.5993 -1.2422 2.4849
C 1.3521 -0.1888 -2.6186
H -3.2279 -1.5603 3.8296
H -0.8653 -1.4789 3.2393
C -2.9492 -1.2890 2.8208
H 1.2813 2.9524 -2.7572
C 0.6671 -2.4878 -2.4170
H 1.0848 -0.7961 2.7205
C 1.1288 -1.3210 1.7673
H 2.5806 2.8415 1.1917
C 0.3156 -2.2557 -1.0940
H 3.2914 1.3103 0.6857
C 2.3496 1.8105 0.9164
N 0.1499 -0.7737 0.8414
C 0.4879 -0.9896 -0.5383
H -1.1481 2.5436 -0.9077
C -3.5392 -0.6628 0.5891
H 2.9064 2.5476 -2.1970
H -4.9754 -1.0435 2.1477
C -2.1990 -0.6077 0.2416
H 1.4651 -1.6210 -4.2125
C -3.9294 -1.0020 1.8820
H 1.7534 0.6074 -3.2316
H -0.3442 3.5117 0.3269
C 1.9229 2.8949 -1.8767
C 1.0051 0.0743 -1.2851
H 2.1183 -1.1720 1.3441

Vibrational wavenumbers, cm⁻¹: 28, 39, 59, 70, 96, 120, 142, 163, 172, 175, 200, 202, 208, 215, 230, 237, 260, 293, 344, 354, 383, 418, 441, 475, 487, 544, 592, 606, 625, 631, 678, 684, 697, 701, 704, 742, 751, 763, 767, 782, 801, 834, 859, 863, 868, 880, 895, 896, 973, 977, 994, 1005, 1009, 1050, 1055, 1085, 1105, 1121, 1143, 1148, 1162, 1173, 1176, 1209, 1265, 1282, 1284, 1287, 1293, 1304, 1322, 1358, 1370, 1456, 1458, 1461, 1463, 1466, 1470, 1473, 1479, 1490, 1500, 1509, 1523, 1537, 1609, 1626, 1633, 1653, 2989, 3024, 3026, 3028, 3085, 3103, 3104, 3107, 3109, 3125, 3129, 3140, 3174, 3178, 3180, 3186, 3190, 3200, 3203, 3209, 3219
Zero-point energy: 8.905 eV
Entropy at 298.15 K (vibrations below 60 cm^-1 counted as 60): 584.3 J/(mol K)
Rotational constants (GHz): 0.550, 0.299, 0.252

O=[N+]([O-])[C@@H]1OCC[C@@H]1NO, C4H8N2O4

18
C4H8N2O4
H -0.8930 -1.9133 -1.2973
C 1.1247 -0.0090 1.6994
H -1.4633 -0.7032 0.7292
N -0.7901 -0.9056 -1.2702
H 0.5176 -2.0390 1.1663
C 0.6858 -1.0740 0.6950
O -0.1733 1.8601 -1.9569
C -0.3282 1.0122 0.2251
N 0.4753 1.4554 -1.0026
O 1.6845 1.3467 -0.9570
O 0.3918 1.1920 1.3732
O -2.0739 -0.4262 -1.6891
H -1.8347 0.2908 -2.2861
H 0.8669 -0.2662 2.7243
H -1.2080 1.6458 0.2092
C -0.5929 -0.4893 0.1015
H 2.1869 0.2089 1.6332
H 1.4237 -1.1860 -0.0973

Vibrational wavenumbers, cm⁻¹: 87, 104, 120, 139, 204, 257, 313, 394, 420, 466, 476, 617, 670, 730, 798, 858, 880, 915, 934, 951, 999, 1031, 1102, 1120, 1185, 1198, 1232, 1249, 1302, 1308, 1327, 1351, 1373, 1394, 1414, 1426, 1502, 1506, 1534, 1624, 3030, 3078, 3082, 3128, 3145, 3161, 3510, 3784
Zero-point energy: 3.870 eV
Entropy at 298.15 K (vibrations below 60 cm^-1 counted as 60): 394.2 J/(mol K)
Rotational constants (GHz): 1.843, 1.402, 0.992

O=[N+]([O-])[C@@H]1OCC[C@H]1NO, C4H8N2O4

18
C4H8N2O4
N 0.9086 1.6178 -0.1143
H 0.0906 0.5133 -2.2068
H 1.6915 -0.3019 -0.1177
H -0.0144 0.1418 1.9304
O -0.6841 -2.5780 0.5518
C 0.7163 0.1759 -0.1585
H -2.0839 0.7728 -1.2296
C -0.2100 -0.3022 0.9606
O 1.4495 1.9469 1.1740
H 0.1421 -1.1860 -1.7268
O 0.9784 -2.0945 1.8657
C -0.1072 -0.1822 -1.3946
H -0.0077 2.0589 -0.1022
H -2.1257 -1.0016 -1.1795
N 0.0336 -1.7982 1.1531
C -1.5571 -0.1198 -0.8985
H 2.2706 2.3904 0.9507
O -1.4912 -0.0533 0.5422

Vibrational wavenumbers, cm⁻¹: 50, 93, 129, 143, 189, 220, 313, 331, 379, 446, 481, 670, 735, 767, 795, 828, 897, 919, 943, 952, 968, 1028, 1066, 1078, 1188, 1190, 1231, 1247, 1289, 1293, 1333, 1337, 1353, 1390, 1410, 1414, 1495, 1508, 1535, 1618, 3077, 3092, 3124, 3130, 3151, 3168, 3460, 3835
Zero-point energy: 3.861 eV
Entropy at 298.15 K (vibrations below 60 cm^-1 counted as 60): 401.3 J/(mol K)
Rotational constants (GHz): 1.906, 1.225, 0.907

C=C(C)/C=C\[C@@H](C=O)OC(F)(F)F, C8H9F3O2

22
C8H9F3O2
F 4.0509 0.2888 1.4745
H -0.3594 1.2340 2.0532
F 3.4471 1.0825 -0.4396
C 3.0893 0.2792 0.5729
O 1.9527 0.6778 1.1600
H -1.0757 0.5798 -1.8131
H 0.8461 0.0559 -0.5094
C 0.8826 2.2028 -0.3722
O 0.3379 2.4650 -1.4118
C 0.8258 0.8197 0.2674
C -1.4763 -0.0355 0.8137
H 1.4422 2.9565 0.2073
H -1.6221 -1.0604 -2.4755
C -0.3948 0.6927 1.1159
F 2.9975 -0.9525 0.0650
H -2.4506 -2.7564 -1.0523
H -2.2642 -0.0737 1.5588
C -1.4387 -0.4202 -1.6232
H -3.2192 -2.1409 0.4161
H -1.6008 -2.8144 0.4989
C -1.6970 -0.8589 -0.3846
C -2.2734 -2.2217 -0.1220

Vibrational wavenumbers, cm⁻¹: 27, 43, 73, 82, 99, 120, 178, 183, 198, 282, 306, 343, 379, 416, 434, 456, 524, 555, 622, 639, 689, 696, 723, 804, 848, 895, 956, 961, 990, 1001, 1030, 1066, 1078, 1084, 1123, 1193, 1246, 1273, 1277, 1285, 1317, 1354, 1400, 1415, 1450, 1461, 1489, 1505, 1681, 1693, 1789, 2959, 3033, 3096, 3100, 3133, 3144, 3146, 3178, 3243
Zero-point energy: 4.387 eV
Entropy at 298.15 K (vibrations below 60 cm^-1 counted as 60): 483.8 J/(mol K)
Rotational constants (GHz): 1.212, 0.469, 0.409

CSc1cc(N(C)C)ccc1NC(C)=O, C11H16N2OS

31
C11H16N2OS
H 1.5310 1.8394 -0.5377
H -0.8709 -2.3957 0.2237
H -0.4520 2.9160 1.8830
H -2.8367 0.6862 -0.2057
H -1.9849 2.0101 1.8769
H 3.4269 1.0230 -1.9901
H 3.4759 -2.0196 -1.5573
C -0.3395 -1.4733 0.0614
C 3.7873 0.8491 -0.9687
C 1.7717 -0.2966 -0.2669
N 3.1624 -0.2988 -0.3437
C 1.0395 0.8945 -0.3675
N -2.4582 -0.2142 0.0460
H 1.5491 -2.4257 0.0117
H -1.9720 3.7400 1.4709
H -5.2302 -0.9546 1.3150
H 3.6048 -2.2759 0.1912
C -0.3458 0.9073 -0.2395
C 1.0425 -1.4763 -0.0587
H -4.9308 0.2600 0.0543
C -1.4186 2.8063 1.3992
C -4.7901 -0.7813 0.3356
H -5.3074 -1.4188 -0.3779
C -1.0592 -0.2829 -0.0310
O -3.0145 -2.3292 0.7047
H 3.6097 1.7504 -0.3850
C 3.8036 -1.5696 -0.6120
S -1.1929 2.4602 -0.3632
H 4.8608 0.6857 -1.0004
H 4.8783 -1.4149 -0.6529
C -3.3397 -1.2008 0.3845

Vibrational wavenumbers, cm⁻¹: 34, 38, 46, 56, 74, 109, 128, 136, 163, 178, 186, 220, 229, 270, 280, 315, 351, 404, 439, 460, 469, 507, 534, 585, 610, 634, 680, 694, 723, 730, 803, 839, 871, 876, 975, 979, 980, 985, 995, 1024, 1058, 1077, 1085, 1132, 1159, 1175, 1204, 1258, 1263, 1272, 1320, 1340, 1353, 1375, 1407, 1439, 1455, 1473, 1480, 1481, 1491, 1493, 1497, 1500, 1515, 1518, 1536, 1566, 1618, 1657, 1748, 2979, 2985, 3047, 3056, 3087, 3092, 3134, 3141, 3142, 3143, 3144, 3148, 3221, 3222, 3249, 3567
Zero-point energy: 7.000 eV
Entropy at 298.15 K (vibrations below 60 cm^-1 counted as 60): 550.9 J/(mol K)
Rotational constants (GHz): 0.816, 0.330, 0.246

c1cc([C@@H]2COOO2)ccn1, C7H7NO3

18
C7H7NO3
C -1.1324 0.2012 -2.4230
H -0.1040 -1.8733 0.5837
C -0.3517 0.1323 -0.1624
O 1.6626 -0.2715 2.4833
O 0.5362 0.2239 3.2168
H 2.1246 1.5510 1.6200
C 0.1366 0.8079 1.0840
C 1.6485 0.6037 1.3712
H -0.8311 -2.9059 -1.5553
O -0.4912 0.1851 2.2045
C -0.7430 0.8737 -1.2688
H -0.0975 1.8731 1.0662
C -0.3839 -1.2562 -0.2583
H 2.1705 0.0997 0.5623
C -0.7942 -1.8293 -1.4536
H -0.7495 1.9550 -1.2400
H -1.4386 0.7569 -3.2999
N -1.1619 -1.1272 -2.5307

Vibrational wavenumbers, cm⁻¹: 38, 55, 118, 212, 301, 336, 382, 412, 554, 588, 673, 702, 727, 751, 767, 809, 834, 890, 892, 978, 983, 1007, 1007, 1026, 1046, 1063, 1090, 1108, 1230, 1238, 1243, 1268, 1305, 1348, 1361, 1401, 1448, 1507, 1532, 1616, 1649, 3060, 3072, 3148, 3173, 3180, 3192, 3206
Zero-point energy: 3.690 eV
Entropy at 298.15 K (vibrations below 60 cm^-1 counted as 60): 391.9 J/(mol K)
Rotational constants (GHz): 3.123, 0.670, 0.631